Computed deprotonation enthalpies (gas phase, 298.15 K, ±0.5 kcal/mol)

C=CCNC=CCl

{"ion_formed": "C=CC[N-]C=CCl", "atom": "N", "deprotonation_enthalpy_kcal_per_mol": 361.8}

CCc1cccc(OCOC(C)=O)c1

{"ion_formed": "[CH2-]C(=O)OCOc1cccc(CC)c1", "atom": "C", "deprotonation_enthalpy_kcal_per_mol": 362.2}

COCC=CC(=O)CCO

{"ion_formed": "COCC=CC(=O)[CH-]CO", "atom": "C", "deprotonation_enthalpy_kcal_per_mol": 352.0}
{"ion_formed": "COCC=CC(=O)CC[O-]", "atom": "O", "deprotonation_enthalpy_kcal_per_mol": 367.6}